**Calculated proton affinities (gas phase, 298.15 K, ±0.5 kcal/mol)**

**N#CCC=CC(F)(F)F**

ion formed	atom	proton affinity (kcal/mol)
[NH+]#CCC=CC(F)(F)F	N	182.9

**NC(=O)C=CC1CC1**

ion formed	atom	proton affinity (kcal/mol)
NC(=[OH+])C=CC1CC1	O	214.6

**NC(=O)C=CCC(=O)O**

ion formed	atom	proton affinity (kcal/mol)
NC(=[OH+])C=CCC(=O)O	O	210.2

**NC(=O)C=CCCl**

ion formed	atom	proton affinity (kcal/mol)
NC(=[OH+])C=CCCl	O	208.3